Relaxed molecules, calculated positions (bohr). Atoms in the order of the SMILES, hydrogens last

**NCC[SiH2]Br**

Angles: N1–C2–C3 108°, C2–C3–Si4 108°, C3–Si4–Br5 107°

N1: at (2.814, 0.986, 0.544)
C2: at (1.656, -0.397, -1.558)
C3: at (-1.192, -0.015, -1.387)
Si4: at (-2.146, -0.384, 1.996)
Br5: at (-6.275, -1.279, 2.040)
H6: at (4.669, 0.569, 0.722)
H7: at (2.691, 2.872, 0.250)
H8: at (2.384, 0.147, -3.415)
H9: at (2.092, -2.391, -1.287)
H10: at (-2.216, -1.353, -2.573)
H11: at (-1.718, 1.877, -2.028)
H12: at (-0.869, -2.550, 3.174)
H13: at (-1.894, 1.916, 3.521)

**C#CCO/C=C\C(F)F**

Angles: C1–C2–C3 179°, C2–C3–O4 113°, C3–O4–C5 114°, O4–C5–C6 122°, C5–C6–C7 123°, C6–C7–F8 110°, C6–C7–F9 110°, F8–C7–F9 106°

C1: at (0.990, 3.984, 4.866)
C2: at (0.870, 1.800, 4.238)
C3: at (0.748, -0.840, 3.429)
O4: at (-0.383, -1.129, 1.008)
C5: at (0.963, -0.101, -0.920)
C6: at (0.205, -0.257, -3.315)
C7: at (-2.162, -1.540, -4.085)
F8: at (-3.672, 0.091, -5.391)
F9: at (-1.642, -3.480, -5.701)
H10: at (1.082, 5.908, 5.424)
H11: at (-0.426, -1.929, 4.715)
H12: at (2.641, -1.663, 3.424)
H13: at (2.689, 0.867, -0.399)
H14: at (1.343, 0.581, -4.784)
H15: at (-3.243, -2.292, -2.509)